**Tautomeric equilibria (calculated, gas phase, 298.15 K, from a machine-learned potential, ±0.4 kcal/mol)**

tautomer A: tautomer B | ΔH (A to B) (kcal/mol) | ΔG (A to B) (kcal/mol)
C=C(O)CC(N)CF: CC(=O)CC(N)CF | -10.4 | -11.5
CC(O)=CC(N)CF: CC(=O)CC(N)CF | -5.9 | -7.0
O=CCC=NCO: OC=CC=NCO | -4.3 | -3.1
O=CC=CNCO: OC=CC=NCO | 2.2 | 2.6
CC=C(O)OCN(C)C: CCC(=O)OCN(C)C | -25.1 | -25.9
NCC=CC(O)=CS: NCC=CC(=O)CS | -4.9 | -6.1
NCC=CC(O)C=S: NCC=CC(=O)CS | -15.4 | -16.0